# Isomers (calculated, gas phase, 298.15 K)

## C7H11NO (±0.4 kcal/mol)

isomer: relative enthalpy (kcal/mol)
Cc1cnc(C(C)C)o1: 0.0
NC(=O)[C@H]1C[C@@H]2C[C@@H]2C1: 2.8
C=CC1(C(N)=O)CCC1: 16.8
O/N=C/[C@@]12CCC[C@@H]1C2: 52.2
COC#C[C@@H]1CCCN1: 68.0

## C11H14 (±0.2 kcal/mol)

CC/C=C/c1ccc(C)cc1: 0.0
CC/C=C\c1ccc(C)cc1: 1.9

## C10H8N4O3 (±0.7 kcal/mol)

Nc1c(C(=O)O)nc2cccnc2c1/C=N/O: 0.0
O=C(O)c1ccccc1CC(=O)n1ncnn1: 7.9
Nc1nc(=O)[nH]cc1-c1ccc([N+](=O)[O-])cc1: 33.9
NC(=O)c1cc(-c2ccc([N+](=O)[O-])cc2)n[nH]1: 43.5
CC(=O)c1ccc([N+](=O)[O-])c2nc(C)nnc12: 81.0
Nc1cc([N+](=O)[O-])ccc1Oc1ccnnc1: 84.9